**Conformers, computed (isolated molecules, atoms numbered as in the SMILES, hydrogens last, ±0.1 kcal/mol)**

CCOC[Si](C)(C)[C@H]1CC[C@H](C)[C@H]2c3ncncc3[C@H]21:

conformer: shape | ΔE (kcal/mol)
1: C1-C2-O3-C4 179°; C2-O3-C4-Si5 180°; O3-C4-Si5-C6 180°; C4-Si5-C8-C9 75° | 0.00
2: C1-C2-O3-C4 178°; C2-O3-C4-Si5 179°; O3-C4-Si5-C6 -50°; C4-Si5-C8-C9 -50° | 0.26
3: C1-C2-O3-C4 175°; C2-O3-C4-Si5 -178°; O3-C4-Si5-C6 -95°; C4-Si5-C8-C9 -68° | 0.44
4: C1-C2-O3-C4 -75°; C2-O3-C4-Si5 -176°; O3-C4-Si5-C6 -56°; C4-Si5-C8-C9 -175° | 0.46
5: C1-C2-O3-C4 73°; C2-O3-C4-Si5 175°; O3-C4-Si5-C6 177°; C4-Si5-C8-C9 72° | 0.88

CCOC[Si](C)(C)[C@H]1CC[C@H](C)[C@@H]2c3ncncc3[C@@H]21:

1: C1-C2-O3-C4 -179°; C2-O3-C4-Si5 -177°; O3-C4-Si5-C6 56°; C4-Si5-C8-C9 65° | 0.00
2: C1-C2-O3-C4 178°; C2-O3-C4-Si5 -97°; O3-C4-Si5-C6 63°; C4-Si5-C8-C9 -178° | 1.08
3: C1-C2-O3-C4 -74°; C2-O3-C4-Si5 -179°; O3-C4-Si5-C6 -60°; C4-Si5-C8-C9 -67° | 1.14
4: C1-C2-O3-C4 -180°; C2-O3-C4-Si5 180°; O3-C4-Si5-C6 74°; C4-Si5-C8-C9 180° | 1.38
5: C1-C2-O3-C4 177°; C2-O3-C4-Si5 172°; O3-C4-Si5-C6 -52°; C4-Si5-C8-C9 178° | 1.48

CCOC[Si](C)(C)[C@H]1CC[C@@H](C)[C@H]2c3ncncc3[C@H]21:

1: C1-C2-O3-C4 -75°; C2-O3-C4-Si5 -174°; O3-C4-Si5-C6 -53°; C4-Si5-C8-C9 -157° | 0.00
2: C1-C2-O3-C4 -179°; C2-O3-C4-Si5 -176°; O3-C4-Si5-C6 62°; C4-Si5-C8-C9 171° | 0.30
3: C1-C2-O3-C4 180°; C2-O3-C4-Si5 -179°; O3-C4-Si5-C6 -57°; C4-Si5-C8-C9 79° | 0.34
4: C1-C2-O3-C4 180°; C2-O3-C4-Si5 -175°; O3-C4-Si5-C6 -165°; C4-Si5-C8-C9 -38° | 0.34
5: C1-C2-O3-C4 -73°; C2-O3-C4-Si5 -174°; O3-C4-Si5-C6 65°; C4-Si5-C8-C9 85° | 1.22

c1nncc2c1CCCCO2:

1: differs in other angles | 0.00
2: differs in other angles | 0.72

C=C[C@H](OC(=O)COC(C)=O)C(=O)O:

1: C1-C2-C3-O4 3°; C2-C3-O4-C5 169°; C3-O4-C5-O6 -5°; O4-C5-C7-O8 171°; C5-C7-O8-C9 -71° | 0.00
2: C1-C2-C3-O4 -130°; C2-C3-O4-C5 176°; C3-O4-C5-O6 0°; O4-C5-C7-O8 170°; C5-C7-O8-C9 -70° | 1.25
3: C1-C2-C3-O4 -131°; C2-C3-O4-C5 177°; C3-O4-C5-O6 -2°; O4-C5-C7-O8 -178°; C5-C7-O8-C9 74° | 1.38
4: C1-C2-C3-O4 -130°; C2-C3-O4-C5 176°; C3-O4-C5-O6 -3°; O4-C5-C7-O8 179°; C5-C7-O8-C9 76° | 1.80
5: C1-C2-C3-O4 -127°; C2-C3-O4-C5 174°; C3-O4-C5-O6 4°; O4-C5-C7-O8 15°; C5-C7-O8-C9 68° | 1.91

CC(=O)OC[S@](C)=O:

1: C1-C2-O4-C5 -179°; C2-O4-C5-S6 -105°; O4-C5-S6-C7 54° | 0.00
2: C1-C2-O4-C5 -179°; C2-O4-C5-S6 85°; O4-C5-S6-C7 -172° | 0.04
3: C1-C2-O4-C5 180°; C2-O4-C5-S6 -89°; O4-C5-S6-C7 -66° | 0.09
4: C1-C2-O4-C5 179°; C2-O4-C5-S6 106°; O4-C5-S6-C7 -76° | 0.34
5: C1-C2-O4-C5 179°; C2-O4-C5-S6 -177°; O4-C5-S6-C7 -66° | 0.81